Computed positions (Å) and forces (kcal/mol/Å, ±0.2), distorted molecules. Atoms in the order of the SMILES, hydrogens last

C#CC/C=C/O[C@H](C=C)P(C)C

Energy above the relaxed shape: 9.6 kcal/mol

C1: at (-2.519, -4.014, 0.605); force (155.9, 54.7, 48.9)
C2: at (-1.428, -3.638, 0.950); force (-1.4, -0.5, -0.5)
C3: at (-0.106, -3.177, 1.368); force (0.1, -0.2, 0.8)
C4: at (0.241, -1.780, 0.923); force (0.0, 0.0, -0.2)
C5: at (-0.570, -1.031, 0.177); force (-0.5, 0.3, -0.2)
O6: at (-0.351, 0.229, -0.288); force (0.2, 0.0, 0.2)
C7: at (0.934, 0.797, -0.074); force (-0.3, 0.3, 0.2)
C8: at (1.103, 1.370, 1.299); force (0.5, 0.1, -0.5)
C9: at (0.121, 1.516, 2.186); force (-0.2, 0.1, 0.7)
P10: at (1.263, 2.127, -1.341); force (0.1, -0.4, -0.1)
C11: at (0.909, 1.159, -2.858); force (-0.6, -0.1, 0.1)
C12: at (-0.304, 3.068, -1.197); force (0.1, 0.6, 0.1)
H13: at (-3.364, -4.310, 0.339); force (-154.3, -54.2, -48.4)
H14: at (-0.048, -3.233, 2.458); force (-0.2, 0.0, -0.5)
H15: at (0.642, -3.878, 0.991); force (0.0, 0.0, 0.0)
H16: at (1.192, -1.401, 1.268); force (0.1, 0.0, 0.1)
H17: at (-1.540, -1.388, -0.141); force (0.2, 0.0, 0.0)
H18: at (1.700, 0.033, -0.252); force (0.1, -0.2, -0.1)
H19: at (2.105, 1.711, 1.531); force (-0.1, -0.1, 0.0)
H20: at (0.309, 1.964, 3.151); force (-0.1, -0.1, -0.3)
H21: at (-0.884, 1.182, 1.967); force (0.0, 0.0, 0.0)
H22: at (-0.049, 0.644, -2.790); force (0.4, 0.2, -0.1)
H23: at (0.896, 1.836, -3.711); force (0.1, 0.1, -0.1)
H24: at (1.701, 0.429, -3.022); force (0.2, -0.1, 0.0)
H25: at (-1.174, 2.424, -1.313); force (-0.1, -0.2, 0.0)
H26: at (-0.316, 3.839, -1.968); force (0.0, -0.2, 0.1)
H27: at (-0.345, 3.558, -0.226); force (0.0, -0.1, -0.1)

Bond to hydrogen, length, relaxed length, force on H away from its neighbour:
C1–H13 0.934 1.062 170.6
C3–H14 1.093 1.093 -0.5
C3–H15 1.092 1.092 0.0
C4–H16 1.080 1.080 0.1
C5–H17 1.081 1.081 -0.2
C7–H18 1.096 1.096 0.2
C8–H19 1.084 1.084 -0.1
C9–H20 1.080 1.080 -0.3
C9–H21 1.081 1.081 0.0
C11–H22 1.090 1.090 -0.5
C11–H23 1.089 1.089 0.1
C11–H24 1.090 1.090 0.2
C12–H25 1.089 1.089 0.2
C12–H26 1.090 1.090 -0.2
C12–H27 1.088 1.088 -0.1

FC(F)/C=C/C=C/C=C/C1CC1

Energy above the relaxed shape: 123.6 kcal/mol

F1: at (-1.591, -2.622, -5.407); force (8.9, -18.1, 55.0)
C2: at (-0.828, -2.969, -4.273); force (177.0, 252.8, -219.9)
F3: at (0.489, -3.347, -5.056); force (-65.2, -3.5, 50.8)
C4: at (-0.351, -1.770, -3.498); force (-41.2, 29.0, 104.1)
C5: at (-0.558, -1.530, -2.018); force (2.6, -152.7, -200.1)
C6: at (-0.141, -0.492, -1.274); force (9.5, 17.7, -55.2)
C7: at (-0.413, -0.542, -0.019); force (-29.5, 19.0, 108.4)
C8: at (-0.178, 0.617, 0.795); force (37.5, 57.6, 29.4)
C9: at (-0.383, 0.638, 2.158); force (49.4, 106.9, -64.0)
C10: at (0.008, 1.920, 3.034); force (-135.4, -176.7, 37.1)
C11: at (0.906, 2.876, 2.812); force (141.9, 47.9, -147.5)
C12: at (1.308, 1.750, 3.764); force (18.1, 16.8, -35.0)
H13: at (-1.157, -3.594, -3.724); force (-100.9, -211.0, 139.9)
H14: at (-0.087, -0.884, -3.999); force (13.1, 14.4, -29.2)
H15: at (-0.833, -2.544, -1.713); force (-8.2, 16.6, 34.2)
H16: at (0.248, 0.331, -1.824); force (10.6, 18.7, 4.3)
H17: at (-0.960, -1.404, 0.457); force (19.4, 19.9, -15.2)
H18: at (0.367, 1.619, 0.263); force (-37.5, -68.3, 34.1)
H19: at (-0.854, -0.150, 2.612); force (-21.3, -39.4, 31.4)
H20: at (-0.835, 1.998, 3.713); force (0.3, 18.3, 0.9)
H21: at (0.887, 3.916, 2.933); force (-10.8, 25.1, 29.4)
H22: at (1.431, 2.806, 1.704); force (-26.3, -2.4, 60.1)
H23: at (1.425, 2.197, 4.690); force (-1.3, -0.3, 47.2)
H24: at (2.044, 1.002, 3.450); force (-10.5, 11.9, -0.4)

Bond to hydrogen, length, relaxed length, force on H away from its neighbour:
C2–H13 0.895 1.088 270.4
C4–H14 1.052 1.083 29.3
C5–H15 1.094 1.085 -3.8
C6–H16 1.064 1.085 16.1
C7–H17 1.126 1.086 -31.1
C8–H18 1.259 1.085 -85.0
C9–H19 1.024 1.087 54.0
C10–H20 1.085 1.082 1.6
C11–H21 1.047 1.079 28.5
C11–H22 1.228 1.079 -65.3
C12–H23 1.035 1.079 42.0
C12–H24 1.095 1.079 -15.1